# Bonds broken and formed (calculated, gas phase, 298.15 K, bond dissociation enthalpies in kJ/mol, from a machine-learned potential, ±1.9 kJ/mol)

CC(C)CC(N)=S + OO → CC(C)CC(O)=S + NO; broken C-N in CC(C)CC(N)=S 411.6, O-O in OO 209.5; formed C-O in CC(C)CC(O)=S 436.7, N-O in NO 265.9; ΔH 621.1 - 702.6 = -81.5 kJ/mol

CC(C)CC=S + OO → CC(C)O + OCC=S; broken C-C in CC(C)CC=S 286.6, O-O in OO 209.5; formed C-O in CC(C)O 398.9, C-O in OCC=S 320.3; ΔH 496.1 - 719.2 = -223.1 kJ/mol

CCC(=S)CC#N + O → N#CCO + CCC=S; broken C-C in CCC(=S)CC#N 311.5, O-H in O 496.4; formed C-O in N#CCO 348.4, C-H in CCC=S 379.7; ΔH 807.9 - 728.1 = 79.8 kJ/mol